Computed molecules in contact (gas phase, best geometry found, against the relaxed molecules far apart, machine-learned potential, ±0.1 kcal/mol)

pair: energy gained on contact (kcal/mol)
CC(=O)CC=O with trimethylamine, CN(C)C: 7.6
dimethyl sulfone, CS(C)(=O)=O with hydrogen, [H][H]: 1.2

25
CC(=O)CC=O and CN(C)C, energy gained on contact 7.6 kcal/mol
C 2.23 -0.91 -0.95
C 1.24 0.04 -1.56
O 1.41 1.24 -1.60
C 0.02 -0.58 -2.21
C -1.24 0.17 -1.84
O -2.30 -0.36 -1.66
H 1.72 -1.57 -0.25
H 2.65 -1.54 -1.73
H 3.02 -0.36 -0.45
H -0.11 -1.64 -1.97
H 0.15 -0.48 -3.29
H -1.11 1.26 -1.76
C 0.74 0.41 1.80
N -0.45 0.25 0.99
C -1.21 1.50 1.02
C -1.27 -0.84 1.49
H 0.50 0.69 2.84
H 1.38 1.18 1.37
H 1.30 -0.53 1.83
H -0.61 2.30 0.58
H -2.12 1.38 0.44
H -1.48 1.78 2.04
H -1.61 -0.66 2.53
H -2.15 -0.96 0.86
H -0.70 -1.76 1.48

13
CS(C)(=O)=O and [H][H], energy gained on contact 1.2 kcal/mol
C 1.33 0.01 -0.68
S 0.40 -0.64 0.68
C -0.64 0.71 1.14
O -0.44 -1.69 0.18
O 1.30 -0.89 1.76
H 0.65 0.28 -1.48
H 1.99 -0.79 -0.99
H 1.91 0.86 -0.34
H -0.03 1.55 1.46
H -1.24 0.35 1.97
H -1.29 0.97 0.30
H -1.85 -0.62 -1.76
H -2.08 -0.09 -2.23